Conformers (computed, gas phase, atoms numbered as in the SMILES, hydrogens last, ±0.4 kJ/mol)

COc1ncc(OC(=O)[C@H]2C[C@@H](C)CCCN[C@@H]2C)[nH]1:

conformer: shape | energy above the lowest (kJ/mol)
- 1: C1-O2-C3-N4 0°; C5-C6-O7-C8 -162°; C6-O7-C8-O9 0°; O7-C8-C10-C11 85°; hydrogen bond N20-H···O9 2.13 Å | 0.00
- 2: C1-O2-C3-N4 -1°; C5-C6-O7-C8 160°; C6-O7-C8-O9 3°; O7-C8-C10-C11 -72°; hydrogen bond N20-H···O9 2.13 Å | 2.99
- 3: C1-O2-C3-N4 0°; C5-C6-O7-C8 180°; C6-O7-C8-O9 -1°; O7-C8-C10-C11 -60°; hydrogen bond N20-H···O9 2.07 Å | 3.91
- 4: C1-O2-C3-N4 -1°; C5-C6-O7-C8 0°; C6-O7-C8-O9 -2°; O7-C8-C10-C11 -61° | 9.40
- 5: C1-O2-C3-N4 0°; C5-C6-O7-C8 -161°; C6-O7-C8-O9 -1°; O7-C8-C10-C11 91°; hydrogen bond N20-H···O9 2.13 Å | 9.42

COc1ccc(OC)c(OC(=O)c2nc[nH]c2C(=O)NCN)c1:

- 1: C1-O2-C3-C4 -1°; C5-C6-O7-C8 3°; C6-C9-O10-C11 71°; C9-O10-C11-O12 6°; O10-C11-C13-N14 0°; hydrogen bond N20-H···O12 1.82 Å | 0.00
- 2: C1-O2-C3-C4 -179°; C5-C6-O7-C8 3°; C6-C9-O10-C11 71°; C9-O10-C11-O12 7°; O10-C11-C13-N14 -3°; hydrogen bond N20-H···O12 1.82 Å | 0.53
- 3: C1-O2-C3-C4 1°; C5-C6-O7-C8 -5°; C6-C9-O10-C11 -119°; C9-O10-C11-O12 -5°; O10-C11-C13-N14 158° | 17.43
- 4: C1-O2-C3-C4 -1°; C5-C6-O7-C8 -137°; C6-C9-O10-C11 -116°; C9-O10-C11-O12 -1°; O10-C11-C13-N14 -7°; hydrogen bond N20-H···O12 1.84 Å | 19.95
- 5: C1-O2-C3-C4 180°; C5-C6-O7-C8 105°; C6-C9-O10-C11 -75°; C9-O10-C11-O12 -12°; O10-C11-C13-N14 -6°; hydrogen bond N20-H···O12 1.82 Å | 19.97

COC[C@](O)(S)OC:

- 1: C1-O2-C3-C4 -92°; O2-C3-C4-O5 -47°; C3-C4-O5-H14 33°; C3-C4-S6-H15 -72°; C3-C4-O7-C8 -171°; hydrogen bond O5-H···O2 2.10 Å | 0.00
- 2: C1-O2-C3-C4 176°; O2-C3-C4-O5 -49°; C3-C4-O5-H14 37°; C3-C4-S6-H15 -73°; C3-C4-O7-C8 -170°; hydrogen bond O5-H···O2 2.08 Å | 2.73
- 3: C1-O2-C3-C4 180°; O2-C3-C4-O5 52°; C3-C4-O5-H14 -38°; C3-C4-S6-H15 64°; C3-C4-O7-C8 -171°; hydrogen bond O5-H···O2 2.11 Å | 7.25
- 4: C1-O2-C3-C4 -177°; O2-C3-C4-O5 46°; C3-C4-O5-H14 -42°; C3-C4-S6-H15 152°; C3-C4-O7-C8 -179°; hydrogen bond O5-H···O2 2.11 Å | 7.36
- 5: C1-O2-C3-C4 -93°; O2-C3-C4-O5 67°; C3-C4-O5-H14 -166°; C3-C4-S6-H15 50°; C3-C4-O7-C8 -61° | 13.73

18
COC[C@](O)(S)OC conformer 1, 0.00 kJ/mol
C 1.8804 -0.5998 -1.3625
O 0.5377 -1.0282 -1.5416
C -0.4261 -0.0119 -1.3571
C -0.9092 -0.0005 0.0915
O -1.2047 -1.2982 0.4991
S -2.5030 0.8945 0.2436
O 0.1067 0.5849 0.8472
C -0.0625 0.5095 2.2587
H 2.1190 0.1990 -2.0680
H 2.0550 -0.2473 -0.3476
H 2.5096 -1.4601 -1.5713
H -1.2717 -0.2544 -1.9956
H -0.0317 0.9711 -1.6223
H -0.5710 -1.8602 0.0311
H -1.9567 2.1010 0.0516
H -0.1228 -0.5255 2.5876
H 0.8132 0.9864 2.6871
H -0.9625 1.0396 2.5682

18
COC[C@](O)(S)OC conformer 2, 2.73 kJ/mol
C -0.5229 1.2173 2.5674
O -0.6576 0.5540 1.3293
C 0.5924 0.1615 0.8066
C 0.3113 -0.6308 -0.4607
O -0.6550 -1.6045 -0.2176
S 1.7931 -1.5934 -0.9633
O -0.0722 0.2937 -1.4240
C -0.6026 -0.2608 -2.6214
H -1.5230 1.4483 2.9203
H 0.0428 2.1451 2.4522
H -0.0168 0.5820 3.2995
H 1.2120 1.0295 0.5645
H 1.1193 -0.4786 1.5184
H -1.2816 -1.1955 0.3942
H 2.4689 -0.5155 -1.3776
H -0.7843 0.5815 -3.2807
H 0.1099 -0.9457 -3.0808
H -1.5338 -0.7881 -2.4266

18
COC[C@](O)(S)OC conformer 3, 7.25 kJ/mol
C -1.7042 1.3221 -2.0285
O -0.5415 0.9034 -1.3454
C -0.8427 0.0527 -0.2623
C 0.4830 -0.3238 0.3786
O 1.2241 0.8246 0.6487
S 1.4252 -1.4957 -0.7161
O 0.1782 -0.9818 1.5489
C 1.2866 -1.2361 2.4089
H -2.2311 0.4656 -2.4554
H -2.3804 1.8576 -1.3572
H -1.3873 1.9856 -2.8271
H -1.3684 -0.8449 -0.5919
H -1.4407 0.5798 0.4887
H 1.0683 1.4278 -0.0870
H 1.5755 -0.6107 -1.7065
H 1.7330 -0.3035 2.7450
H 0.8818 -1.7829 3.2536
H 2.0406 -1.8399 1.9049

18
COC[C@](O)(S)OC conformer 4, 7.36 kJ/mol
C 1.8348 -2.3407 0.7044
O 1.0629 -1.1721 0.8764
C 0.3388 -0.8452 -0.2826
C -0.3973 0.4592 -0.0095
O 0.4498 1.3933 0.5846
S -1.8193 0.0742 1.1204
O -0.8014 0.9205 -1.2442
C -1.4986 2.1580 -1.2373
H 2.5666 -2.2126 -0.0977
H 1.1973 -3.1967 0.4697
H 2.3524 -2.5247 1.6405
H 1.0099 -0.6713 -1.1293
H -0.3745 -1.6330 -0.5445
H 0.9634 0.9058 1.2400
H -1.8556 1.2881 1.6775
H -1.6929 2.3932 -2.2784
H -0.8928 2.9427 -0.7881
H -2.4433 2.0611 -0.7018